Proton affinity by substituent, computed (gas phase, 298.15 K, from a machine-learned potential, ±0.6 kcal/mol):

substituent: molecule, product, proton affinity (kcal/mol)
aminomethyl: CCOC(=O)c1cccc(CN)c1, CC[OH+]C(=O)c1cccc(CN)c1, 188.8
formyl: CCOC(=O)c1cccc(C=O)c1, CC[OH+]C(=O)c1cccc(C=O)c1, 181.0
tert-butyl: CCOC(=O)c1cccc(C(C)(C)C)c1, CC[OH+]C(=O)c1cccc(C(C)(C)C)c1, 186.8
methyl: CCOC(=O)c1cccc(C)c1, CC[OH+]C(=O)c1cccc(C)c1, 185.5
benzyl: CCOC(=O)c1cccc(Cc2ccccc2)c1, CC[OH+]C(=O)c1cccc(Cc2ccccc2)c1, 189.5